# Calculated bonds broken and formed (isolated molecules, 298.15 K, bond dissociation enthalpies in kcal/mol, ±0.6 kcal/mol)

CC(C)(C)C1(C)CC1 + bromine (BrBr) -> CC1(Br)CC1 + CC(C)(C)Br; broken C-C in CC(C)(C)C1(C)CC1 91.1, Br-Br in bromine (BrBr) 46.0; formed C-Br in CC1(Br)CC1 76.8, C-Br in CC(C)(C)Br 71.1; ΔH 137.1 - 147.9 = -10.8 kcal/mol

CC(C)(C)C1(SC(Br)c2ccccc2O)C([N+](=O)[O-])N1C(N)=O + chlorine (ClCl) -> hydrogen chloride (Cl) + CC(C)(C)C1(SC(Br)c2ccccc2O)N(C(N)=O)C1(Cl)[N+](=O)[O-]; broken H-C in CC(C)(C)C1(SC(Br)c2ccccc2O)C([N+](=O)[O-])N1C(N)=O 105.4, Cl-Cl in chlorine (ClCl) 57.8; formed H-Cl in hydrogen chloride (Cl) 103.0, C-Cl in CC(C)(C)C1(SC(Br)c2ccccc2O)N(C(N)=O)C1(Cl)[N+](=O)[O-] 76.4; ΔH 163.2 - 179.4 = -16.2 kcal/mol

CC(C)(C)C12CC(OC(F)(F)F)CC1(Cl)CCN2 + chlorine (ClCl) -> hydrogen chloride (Cl) + CC(C)(C)C12CC(OC(F)(F)F)CC1(Cl)C(Cl)CN2; broken H-C in CC(C)(C)C12CC(OC(F)(F)F)CC1(Cl)CCN2 98.6, Cl-Cl in chlorine (ClCl) 57.8; formed H-Cl in hydrogen chloride (Cl) 103.0, C-Cl in CC(C)(C)C12CC(OC(F)(F)F)CC1(Cl)C(Cl)CN2 82.0; ΔH 156.4 - 185.0 = -28.6 kcal/mol

CC(C)(C)C12CCC(Cl)C1OC2 + chlorine (ClCl) -> hydrogen chloride (Cl) + CC(C)(C)C12CCC(Cl)C1OC2Cl; broken H-C in CC(C)(C)C12CCC(Cl)C1OC2 95.3, Cl-Cl in chlorine (ClCl) 57.8; formed H-Cl in hydrogen chloride (Cl) 103.0, C-Cl in CC(C)(C)C12CCC(Cl)C1OC2Cl 83.9; ΔH 153.1 - 186.9 = -33.8 kcal/mol